# Computed vibrations of C#Cc1cccc2cc(C(C)C)[nH]c12, C13H13N (gas phase, harmonic)

Frequencies (harmonic, cm-1): 30, 81, 90, 121, 169, 206, 229, 248, 256, 286, 359, 379, 408, 438, 449, 465, 560, 561, 590, 594, 611, 627, 667, 702, 721, 754, 780, 815, 876, 897, 912, 933, 973, 975, 994, 1024, 1074, 1076, 1138, 1149, 1183, 1202, 1242, 1266, 1316, 1333, 1344, 1359, 1380, 1404, 1424, 1451, 1476, 1492, 1498, 1509, 1513, 1532, 1604, 1636, 1656, 2157, 3032, 3033, 3055, 3102, 3109, 3123, 3125, 3184, 3197, 3209, 3247, 3461, 3667
Zero-point energy: 585 kJ/mol
Entropy at 298.15 K (vibrations below 60 cm^-1 counted as 60): 464.9 J/(mol K)
Rotational constants (GHz): 1.122, 0.502, 0.375